# Isomers, computed (gas phase, 298.15 K)

## C10H10N2O3S (±0.011 eV)

isomer: relative enthalpy (eV)
C[S@](=O)/N=C/C=C/c1ccc([N+](=O)[O-])cc1: 0.000
C[S@](=O)/N=C/C=C\c1ccc([N+](=O)[O-])cc1: 0.129
C[S@](=O)/N=C\C=C\c1ccc([N+](=O)[O-])cc1: 0.170
C[S@](=O)/N=C\C=C/c1ccc([N+](=O)[O-])cc1: 0.348

## C17H20N2O2S (±0.04 eV)

N#Cc1cc(CS[C@H]2CC[C@H]3OCC[C@H]3C2)cc(C(N)=O)c1: 0.000
C=C[C@H](c1ncco1)[C@H]1C[C@@H](N(C)c2ccccc2)OCS1: 2.105

## C5H8O2S (±0.008 eV)

O=C[C@H]1CO[C@H](S)C1: 0.000
O=C[C@H]1CO[C@@H](S)C1: 0.045

## C12H21FN2O2 (±0.012 eV)

CN(C)[C@]12O[C@@]1(OCN1CCCCC1)C[C@@H]2F: 0.000
CN(C)[C@]12O[C@@]1(OCN1CCCCC1)C[C@H]2F: 0.132